Computed electron affinities of radicals (isolated molecules, 298.15 K, ±0.5 kcal/mol)

{"radical": "[CH2]C(=O)NC(C=C)SC=C", "anion": "C=CSC(C=C)NC([CH2-])=O", "electron_affinity_kcal_per_mol": 46.6}
{"radical": "C=CSC(C=C)[N]C(C)=O", "anion": "C=CSC(C=C)[N-]C(C)=O", "electron_affinity_kcal_per_mol": 71.6}